Bond dissociation enthalpy by substituent, calculated (isolated molecules, 298.15 K, machine-learned potential, ±2 kJ/mol)

substituent,molecule,product,bond dissociation enthalpy (kJ/mol)
tert-butyl,Cc1ncccc1C(C)(C)C,Cc1ncc[c]c1C(C)(C)C + [H],457.7
trimethylsilyl,Cc1ncccc1[Si](C)(C)C,Cc1ncc[c]c1[Si](C)(C)C + [H],458.5
isopropyl,Cc1ncccc1C(C)C,Cc1ncc[c]c1C(C)C + [H],464.4
methyl,Cc1cccnc1C,Cc1[c]ccnc1C + [H],467.9
cyano,Cc1ncccc1C#N,Cc1ncc[c]c1C#N + [H],475.9